**Conformers of COC[P@](C)[C@@H]1CO1 (calculated, isolated molecules, atoms numbered as in the SMILES, hydrogens last, ±0.4 kJ/mol)**

| conformer | shape | ΔE (kJ/mol) |
| --- | --- | --- |
| 1 | C1-O2-C3-P4 -179°; O2-C3-P4-C5 50°; C3-P4-C6-C7 -106° | 0.00 |
| 2 | C1-O2-C3-P4 -178°; O2-C3-P4-C5 173°; C3-P4-C6-C7 132° | 1.81 |
| 3 | C1-O2-C3-P4 -180°; O2-C3-P4-C5 -74°; C3-P4-C6-C7 133° | 2.02 |
| 4 | C1-O2-C3-P4 -178°; O2-C3-P4-C5 34°; C3-P4-C6-C7 13° | 5.52 |
| 5 | C1-O2-C3-P4 77°; O2-C3-P4-C5 178°; C3-P4-C6-C7 -110° | 5.67 |